## Electron affinities of radicals, computed (gas phase, 298.15 K, ±0.03 eV)

radical: anion, electron affinity (eV)
- COc1cc(C(=O)O)cc(C(=O)NC2CCCC(N(C)C)C[N]2)c1: COc1cc(C(=O)O)cc(C(=O)NC2CCCC(N(C)C)C[N-]2)c1, 1.520
- COc1cc(C(=O)[C]2CCCSC2)cc(C(C)(C)C)c1: COc1cc(C(=O)[C-]2CCCSC2)cc(C(C)(C)C)c1, 1.994
- [CH2]C(=O)NC(=CON=CC1CCCCN1)c1cc(OC)n[nH]1: [CH2-]C(=O)NC(=CON=CC1CCCCN1)c1cc(OC)n[nH]1, 2.472
- COC1=N[N]C(C(=CON=CC2CCCCN2)NC(C)=O)=C1: COc1cc(C(=CON=CC2CCCCN2)NC(C)=O)[n-]n1, 2.653
- COc1cc(C(=CON=CC2CCCCN2)[N]C(C)=O)[nH]n1: COc1cc(C(=CON=CC2CCCCN2)[N-]C(C)=O)[nH]n1, 2.824
- COC1=C[N]N=N1: COc1c[n-]nn1, 2.917
- COc1cc(C(=O)O)cc(C(=O)[N]C2CCCC(N(C)C)CN2)c1: COc1cc(C(=O)O)cc(C(=O)[N-]C2CCCC(N(C)C)CN2)c1, 3.269
- COC1=CC(C(=O)N(c2ccccn2)[Si](C)(C)C)=N[N]1: COc1cc(C(=O)N(c2ccccn2)[Si](C)(C)C)n[n-]1, 3.321
- COc1cc(B([O])O)ccc1Cl: COc1cc(B([O-])O)ccc1Cl, 3.505
- COc1cc(C([O])=O)cc(C(=O)NC2CCCC(N(C)C)CN2)c1: COc1cc(C(=O)[O-])cc(C(=O)NC2CCCC(N(C)C)CN2)c1, 3.957